## Reaction energies (calculated, gas phase, 298.15 K, ±0.4 to 0.9 kcal/mol)

reaction: type, ΔH (kcal/mol), Gibbs energy of reaction (kcal/mol), log10 K
- NCC(N)CC(F)(F)F + C -> CC(F)(F)F + CC(N)CN: exchange of groups with methane, 1.1, -0.7, 0.5
- NCC(N)CC(F)(F)F + ClCl -> NCC(N)C(Cl)C(F)(F)F + Cl: chlorination of a saturated carbon, -24.1, -23.7, 17.4
- NCC(N)CC(F)(F)F + C -> CCC(N)CN + FC(F)F: exchange of groups with methane, 10.1, 8.0, -5.9
- NCC(N)CC(F)(F)F + ClCl -> NC(Cl)C(N)CC(F)(F)F + Cl: chlorination of a saturated carbon, -35.6, -34.7, 25.5
- NCC(N)CC1CC1 + ClCl -> NCC(N)CC1(Cl)CC1 + Cl: chlorination of a saturated carbon, -29.9, -29.2, 21.4
- NCC(N)CC1CC1 + ClCl -> NCC(N)CC1CC1Cl + Cl: chlorination of a saturated carbon, -28.2, -27.7, 20.3
- NCC(N)CC1CC1 + C -> CCN + NCCC1CC1: exchange of groups with methane, 7.2, 4.9, -3.6
- NCC(N)CC1CC1 + [H][H] -> CCCCC(N)CN: opening of the three-membered ring with hydrogen, -35.1, -28.0, 20.5
- NCC(N)CCO -> C=CC(N)CN + O: loss of water, 10.6, -1.7, 1.2
- NCC(N)CCO + ClCl -> NCC(N)C(Cl)CO + Cl: chlorination of a saturated carbon, -31.9, -31.6, 23.2
- NCC(N)CCO + C -> CCN + NCCCO: exchange of groups with methane, 6.2, 3.4, -2.5
- NCC(N)CCO -> NCC(N)CC=O + [H][H]: loss of hydrogen from the alcohol, 17.4, 7.8, -5.7
- NCC(N)CCl -> C=C(N)CN + Cl: loss of hydrogen chloride, 8.6, -2.0, 1.5
- NCC(N)CCl + C -> CCN + NCCCl: exchange of groups with methane, 6.7, 4.2, -3.1
- NCC(N)CCl + ClCl -> NCC(N)(Cl)CCl + Cl: chlorination of a saturated carbon, -36.2, -35.2, 25.8
- NCC(N)CCl + C -> CC(N)CN + CCl: exchange of groups with methane, 4.8, 3.3, -2.4
- NCCC(N)CC(N)=O + C -> CCC(N)=O + NCCCN: exchange of groups with methane, 7.9, 4.0, -3.0
- NCCC(N)CC(N)=O + ClCl -> NCCC(N)(Cl)CC(N)=O + Cl: chlorination of a saturated carbon, -35.2, -35.0, 25.7
- NCCC(N)CC(N)=O + O -> N + NCCC(N)CC(=O)O: hydrolysis of the C(=O)-N bond, 1.8, 1.2, -0.9
- NCCC(N)CC(N)=O + ClCl -> NCC(Cl)C(N)CC(N)=O + Cl: chlorination of a saturated carbon, -31.7, -31.5, 23.1
- NCCC(N)CC1CC1 + ClCl -> NC(Cl)CC(N)CC1CC1 + Cl: chlorination of a saturated carbon, -37.4, -36.6, 26.8
- NCCC(N)CC1CC1 + ClCl -> NCCC(N)(Cl)CC1CC1 + Cl: chlorination of a saturated carbon, -37.0, -36.4, 26.7
- NCCC(N)CC1CC1 + [H][H] -> CC(C)CC(N)CCN: opening of the three-membered ring with hydrogen, -37.2, -29.1, 21.3
- NCCC(N)CC1CC1 + C -> CC(N)CC1CC1 + CCN: exchange of groups with methane, 2.1, -0.2, 0.1
- NCCC(N)CCc1ccccc1 + ClCl -> NCCC(N)CCc1cccc(Cl)c1 + Cl: chlorination of the aromatic ring, -29.9, -29.4, 21.5
- NCCC(N)CCc1ccccc1 + C -> CCC(N)CCc1ccccc1 + CN: exchange of groups with methane, 4.9, 2.3, -1.7
- NCCC(N)CCc1ccccc1 + O[N+](=O)[O-] -> NCCC(N)CCc1ccc([N+](=O)[O-])cc1 + O: nitration of the aromatic ring with nitric acid, -30.8, -29.9, 21.9
- NCCC(N)CCc1ccccc1 + ClCl -> NCC(Cl)C(N)CCc1ccccc1 + Cl: chlorination of a saturated carbon, -32.0, -31.1, 22.8
- NCCC(N)CN + ClCl -> NCCC(N)(Cl)CN + Cl: chlorination of a saturated carbon, -36.4, -35.9, 26.3
- NCCC(N)CN + C -> CC(N)CN + CCN: exchange of groups with methane, 2.8, 0.5, -0.3
- NCCC(N)CN + ClCl -> NCC(N)CC(N)Cl + Cl: chlorination of a saturated carbon, -37.6, -36.8, 26.9
- NCCC(N)CN + C -> CCCN + NCCN: exchange of groups with methane, 6.4, 3.8, -2.8
- NCCC(N)CS + C -> CCCN + NCCS: exchange of groups with methane, 5.8, 3.2, -2.3
- NCCC(N)CS + ClCl -> NCCC(N)C(S)Cl + Cl: chlorination of a saturated carbon, -28.9, -28.0, 20.5
- NCCC(N)CS + ClCl -> NCC(Cl)C(N)CS + Cl: chlorination of a saturated carbon, -31.1, -30.5, 22.3
- NCCC(N)CS + C -> CCS + NCCCN: exchange of groups with methane, 6.3, 3.9, -2.9
- NCCC(N)C[N+](=O)[O-] + ClCl -> NCCC(N)(Cl)C[N+](=O)[O-] + Cl: chlorination of a saturated carbon, -35.1, -34.0, 24.9
- NCCC(N)C[N+](=O)[O-] + C -> CC(N)C[N+](=O)[O-] + CCN: exchange of groups with methane, 4.1, 1.9, -1.4
- NCCC(N)C[N+](=O)[O-] + 3 [H][H] -> NCCC(N)CN + 2 O: reduction of the nitro group with hydrogen, -102.6, -99.2, 72.7
- NCCC(N)C[N+](=O)[O-] + ClCl -> NCC(Cl)C(N)C[N+](=O)[O-] + Cl: chlorination of a saturated carbon, -31.1, -30.5, 22.3
- NCCC(N)Cc1ccccc1 + ClCl -> NCCC(N)(Cl)Cc1ccccc1 + Cl: chlorination of a saturated carbon, -37.1, -35.5, 26.0
- NCCC(N)Cc1ccccc1 + O[N+](=O)[O-] -> NCCC(N)Cc1ccc([N+](=O)[O-])cc1 + O: nitration of the aromatic ring with nitric acid, -32.5, -30.6, 22.4
- NCCC(N)Cc1ccccc1 + ClCl -> NCCC(N)C(Cl)c1ccccc1 + Cl: chlorination of a saturated carbon, -29.9, -29.3, 21.5
- NCCC(N)Cc1ccccc1 + ClCl -> NCCC(N)Cc1ccccc1Cl + Cl: chlorination of the aromatic ring, -30.8, -29.7, 21.7
- C#CCC(O)CBr + C -> C#CCCO + CCBr: exchange of groups with methane, 6.7, 4.4, -3.3
- C#CCC(O)CBr + N -> C#CCC(O)CN + Br: exchange of bromine for amino, 3.8, 4.5, -3.3
- C#CCC(O)CBr + [H][H] -> C=CCC(O)CBr: hydrogenation of the C#C bond to C=C, -40.0, -31.3, 22.9
- C#CCC(O)CBr + C -> C#CCC(C)O + CBr: exchange of groups with methane, 3.8, 2.5, -1.8